Computed geometry (isolated molecules, Å, at the energy minimum)

49
C16H25ClN6O
H 0.6476 3.1804 -0.9770
C 2.1913 -0.7029 -0.8637
C 0.9642 -3.3658 1.0426
H 1.1554 -4.0796 0.2519
C -3.2561 1.8560 0.8363
C 1.4166 -3.5994 2.3372
H 1.9366 -4.5082 2.5990
C -1.8853 -0.1508 0.8212
H -1.7538 -0.0783 -1.2403
Cl -2.1621 3.0687 -1.3881
H -4.2691 2.2487 0.8627
C 0.8033 0.5488 -3.1012
C 0.0597 -1.2737 1.7998
C 0.3133 -2.1805 0.7445
H 2.1777 2.1893 -2.7385
H 1.3567 3.3425 0.4773
H 0.7025 0.7121 -4.1749
H -0.6661 1.9299 1.9353
C -0.0098 -1.8865 -0.6927
H -0.9437 0.9638 3.4068
C -0.3973 1.0151 2.4623
C 2.1257 1.1110 -2.5944
H -3.6252 1.2773 -1.2386
C -2.8025 1.5630 -0.5855
H 3.3472 1.0862 -0.8296
H 1.4984 -1.4715 -3.3704
H -2.5934 2.5993 1.2749
H 3.0083 -1.2286 -1.3675
N 0.9266 -1.2030 -1.3923
H -0.0325 1.0598 -2.6177
H -2.0847 -1.1999 0.6220
H -0.2439 -1.3665 -3.0880
H -2.9824 0.5648 2.5932
C 1.2223 -2.5971 3.2731
H 2.2478 -0.9093 0.2007
O -1.0637 -2.2694 -1.2010
N 1.4524 2.8992 -0.4260
H 0.4796 1.1321 -0.3110
N -1.7872 0.5663 -0.4623
C 2.3328 0.7963 -1.1109
N -0.6560 -0.1115 1.5906
H -3.9729 -0.1206 1.3121
H 2.9501 0.6687 -3.1626
C 0.7172 -0.9435 -2.8131
H 1.6120 -2.6997 4.2780
C -3.0995 0.4989 1.5151
H 0.6644 1.0533 2.6824
N 0.5499 -1.4700 3.0275
N 1.4277 1.4848 -0.1991

Structure: CN(c1ncccc1C(=O)N1CCC[C@@H](NN)C1)[C@H]1CC[C@@H](Cl)N1

49
C16H25ClN6O
H -2.8899 0.7270 2.4759
H 0.3627 2.6976 0.3439
H 0.7057 -2.9847 -2.1139
H -4.1472 1.4711 -2.9593
C 0.0728 2.1167 1.2127
H 2.8012 -2.2683 -3.0043
H -0.6506 -0.8747 -2.2724
H 2.7866 1.4465 -2.3566
H -4.7117 0.7067 -0.6609
C 3.1734 -0.6006 -1.7065
H -2.1162 1.0787 4.8342
C 2.5991 -1.9884 -1.9659
N -0.5486 0.8561 0.7843
H 2.6152 0.2179 -3.6201
C -2.0333 1.5544 -2.5205
C -1.0141 0.0254 1.8914
N 1.3254 -2.8635 0.4701
C -3.6881 0.9249 -0.9360
H 0.2627 1.2528 4.2142
C 0.1304 -0.4198 2.8260
H 0.6843 -3.1336 1.2023
H 0.9698 1.8977 1.7901
H -1.7284 1.8374 -3.5194
C 0.3803 1.5035 -1.8881
C 0.4024 -0.9178 -2.5348
H 0.1758 -0.3212 5.0267
C -1.6747 0.3904 4.1234
H 4.2407 -0.5792 -1.9290
H 1.1063 -0.1581 2.4228
O 0.9324 2.5949 -1.8146
C -0.1654 0.2504 4.1700
H 0.0909 -1.5006 2.9406
H -0.6122 2.6985 1.8331
N 1.0246 0.3760 -2.2828
N -2.7812 0.7806 0.0373
H -1.4900 -0.8398 1.4322
N -1.9324 0.7232 2.7900
H 0.4862 -1.1376 -3.6038
C -3.3742 1.3415 -2.2174
N 0.6506 -1.9164 -0.3582
H 0.7689 -0.9646 -0.0215
C 1.0836 -2.0294 -1.7449
H 3.0714 -2.7422 -1.3372
H 2.1410 -2.4543 0.9137
C 2.4531 0.4337 -2.5586
Cl -2.4255 -1.2503 4.6345
C -1.4988 1.0108 -0.2464
H 3.0579 -0.3270 -0.6540
C -1.0731 1.3578 -1.5427

Structure: CN(c1ncccc1C(=O)N1CCC[C@@H](NN)C1)[C@H]1CC[C@H](Cl)N1

16
C4H7NO4
N 1.5752 -0.8490 0.4736
H 2.6083 1.5479 -0.0733
C 0.8991 0.2905 -0.2817
H 1.0929 2.4007 -0.4205
O 2.7103 -1.1007 0.1077
O -0.4532 0.3260 0.0482
O 0.9717 -1.3910 1.3776
H -3.0304 0.3583 -0.2213
H 1.0554 0.0370 -1.3259
C -2.6095 -0.6162 0.0155
H 1.3848 1.7516 1.2006
O -0.7405 -1.5132 -1.2179
H -2.6118 -0.7269 1.0979
C 1.5437 1.5847 0.1378
H -3.1941 -1.4047 -0.4434
C -1.2020 -0.6948 -0.4749

Structure: CC(=O)O[C@@H](C)[N+](=O)[O-]

18
C8H5N3O2
C 0.8343 1.2713 0.2919
H -1.3479 -3.5287 -1.7183
H 2.4759 1.1902 -1.2693
N 0.8474 0.2740 -0.5628
C 1.9413 2.2841 0.1351
C -1.2228 -2.6527 -1.0998
C -0.2010 -1.7634 -1.3056
H 0.5276 -1.8924 -2.0925
C -0.1346 -0.6618 -0.4418
N -2.1171 -1.5098 0.6899
O 2.0434 3.2424 0.8497
N -2.1596 -2.5247 -0.1198
H -0.0345 2.3054 1.9671
C -0.1215 1.4453 1.3215
C -1.1299 -0.5796 0.5515
C -1.1107 0.5129 1.4512
H -1.8764 0.5717 2.2111
O 2.7863 2.0157 -0.8592

Structure: O=C(O)c1ccc2nnccc2n1

18
C7H9NO
H 1.2230 1.9324 -0.0580
C 1.4713 -0.6029 -2.0018
N -1.3598 1.4928 -1.7632
H -0.4167 1.2968 1.6375
H 1.0650 0.3615 1.8130
C 0.1922 0.5190 1.1771
C -0.6132 -0.7455 1.1011
H 2.5121 -0.2138 -0.2250
H -2.5633 0.2610 0.9632
C 1.6367 -0.0008 -0.8276
O -1.4328 -1.0198 2.2360
C 0.6878 0.9907 -0.2032
C -2.0689 -0.7016 0.9921
H -0.1012 -1.6157 0.7061
C -0.4508 1.2811 -1.0809
H -2.5945 -1.5231 0.5246
H 2.2057 -1.3045 -2.3678
H 0.6076 -0.4073 -2.6229

Structure: C=C[C@@H](C#N)C[C@@H]1CO1